# Vibrations, calculated (isolated molecules, harmonic)

## O[SiH2]OCc1ccc(C(F)(F)F)cc1, C8H9F3O2Si

Vibrational wavenumbers, cm⁻¹: 2, 15, 30, 62, 86, 114, 182, 188, 213, 278, 306, 360, 379, 403, 410, 430, 498, 584, 600, 630, 643, 659, 731, 762, 785, 833, 837, 840, 862, 875, 918, 961, 974, 981, 996, 1037, 1042, 1090, 1124, 1147, 1175, 1200, 1205, 1239, 1293, 1331, 1340, 1361, 1409, 1453, 1509, 1561, 1633, 1672, 2285, 2293, 3002, 3046, 3173, 3205, 3210, 3225, 3907
Zero-point energy: 422 kJ/mol
Entropy at 298.15 K (vibrations below 60 cm^-1 counted as 60): 499.6 J/(mol K)
Rotational constants (GHz): 2.200, 0.197, 0.189

## COC(=O)COC(=O)c1cccc(O)c1, C10H10O5

Vibrational wavenumbers, cm⁻¹: 24, 33, 39, 94, 134, 147, 159, 167, 232, 236, 278, 321, 351, 354, 411, 438, 466, 516, 551, 552, 581, 682, 690, 718, 768, 811, 820, 900, 911, 917, 924, 996, 1016, 1022, 1053, 1079, 1100, 1152, 1178, 1187, 1200, 1219, 1245, 1272, 1306, 1330, 1351, 1361, 1420, 1470, 1482, 1493, 1497, 1509, 1538, 1652, 1659, 1783, 1827, 3069, 3094, 3153, 3153, 3186, 3187, 3195, 3212, 3232, 3844
Zero-point energy: 502 kJ/mol
Entropy at 298.15 K (vibrations below 60 cm^-1 counted as 60): 495.9 J/(mol K)
Rotational constants (GHz): 1.701, 0.255, 0.241

## CC(C)(C)CCCCc1ccccc1, C14H22

Vibrational wavenumbers, cm⁻¹: 15, 29, 35, 86, 108, 120, 177, 220, 236, 267, 279, 290, 330, 336, 360, 382, 410, 411, 463, 491, 504, 578, 629, 710, 738, 756, 765, 784, 850, 859, 893, 928, 933, 950, 951, 959, 986, 995, 1003, 1019, 1022, 1037, 1050, 1072, 1088, 1100, 1112, 1149, 1172, 1198, 1207, 1233, 1248, 1272, 1292, 1304, 1324, 1333, 1352, 1356, 1376, 1379, 1400, 1402, 1411, 1428, 1481, 1486, 1486, 1488, 1493, 1493, 1496, 1509, 1514, 1514, 1525, 1533, 1632, 1654, 2998, 3018, 3020, 3022, 3027, 3029, 3032, 3038, 3058, 3078, 3086, 3094, 3096, 3099, 3101, 3107, 3111, 3167, 3170, 3185, 3194, 3207
Zero-point energy: 858 kJ/mol
Entropy at 298.15 K (vibrations below 60 cm^-1 counted as 60): 509.5 J/(mol K)
Rotational constants (GHz): 1.202, 0.304, 0.283

## C=C[C@H](O/C=C\CO)c1ccc(C)cc1, C13H16O2

Vibrational wavenumbers, cm⁻¹: 12, 20, 44, 58, 77, 90, 113, 140, 189, 207, 262, 282, 316, 331, 366, 395, 408, 417, 504, 544, 569, 598, 627, 648, 695, 738, 791, 802, 835, 859, 865, 942, 951, 953, 962, 970, 991, 1000, 1011, 1020, 1041, 1054, 1057, 1066, 1127, 1142, 1144, 1200, 1223, 1229, 1241, 1275, 1284, 1320, 1334, 1353, 1362, 1370, 1413, 1419, 1441, 1447, 1450, 1495, 1504, 1515, 1552, 1627, 1663, 1695, 1713, 2981, 3042, 3054, 3107, 3108, 3131, 3131, 3157, 3167, 3169, 3170, 3185, 3187, 3193, 3256, 3794
Zero-point energy: 683 kJ/mol
Entropy at 298.15 K (vibrations below 60 cm^-1 counted as 60): 526.5 J/(mol K)
Rotational constants (GHz): 0.740, 0.482, 0.361